Geometry, calculated (isolated molecules, Å, at the energy minimum)

**NCCSC[N+](=O)[O-], C3H8N2O2S**

16
NCCSC[N+](=O)[O-] C3H8N2O2S
C 0.7076 0.8301 1.3875
O 1.2429 1.8313 -0.6352
N 1.6203 1.6319 0.5146
H -0.3082 1.0979 1.1206
H -1.6008 -1.8586 0.0750
H 0.7400 -2.2079 -0.7498
O 2.6778 2.0118 0.9836
H 0.9675 1.0693 2.4127
H 0.8307 -0.5097 -1.1908
H -1.3816 -1.6170 -1.6588
C 0.3563 -1.2161 -0.5094
N -1.6898 0.1444 -0.4736
H -1.3010 0.7758 -1.1643
S 0.9832 -0.9252 1.1633
H -2.6919 0.1432 -0.6057
C -1.1530 -1.2010 -0.6697

Rotational constants (GHz): 2.677, 1.195, 0.973

**CO[SiH2]B(O)O, CH7BO3Si**

13
CO[SiH2]B(O)O CH7BO3Si
H -1.1597 0.4641 1.6537
H 2.7347 1.2674 0.6404
H 1.4174 1.6849 1.7491
H -2.3773 -2.6928 -1.2841
O -0.0521 -2.1157 -1.1224
C 1.6762 1.5059 0.7034
H 1.4829 2.4153 0.1319
B -1.1017 -1.3748 -0.6671
O -2.3649 -1.8411 -0.8375
O 0.9396 0.4151 0.1771
H 0.7876 -1.6836 -0.9432
H -1.2696 1.5726 -0.4439
Si -0.7131 0.3826 0.2427

Rotational constants (GHz): 6.425, 1.488, 1.234

**C=C(/C=C/CCl)SC, C6H9ClS**

17
C=C(/C=C/CCl)SC C6H9ClS
H 1.1567 -3.2437 0.2648
H 0.1466 3.0889 1.5912
H -1.2859 1.9512 -1.6879
C -0.0079 2.0275 1.7108
H -0.6073 0.3249 -1.9508
H -0.3672 1.6639 2.6651
H -0.2837 -2.8435 1.2244
H 1.0413 -0.9492 -0.8326
C -0.3919 1.3899 -1.9453
C 0.2553 1.1691 0.7139
C 0.2379 -2.6650 0.2893
C 0.0391 -0.2687 0.8828
H -0.0467 1.6918 -2.9313
S 0.9475 1.7846 -0.7964
C 0.4797 -1.2204 0.0530
Cl -0.7938 -3.3464 -1.0196
H -0.5197 -0.5550 1.7688

Rotational constants (GHz): 2.485, 0.653, 0.559

**CCc1c(C[C@@H]2Nc3nncnc3S2)ccc(CBr)c1SC, C15H17BrN4S2**

39
CCc1c(C[C@@H]2Nc3nncnc3S2)ccc(CBr)c1SC C15H17BrN4S2
H 0.0269 3.5666 -1.2543
C 3.6202 0.1477 0.0006
C -2.5631 -1.4213 -1.0491
S -1.7998 -3.0922 -0.9656
Br 3.7951 -0.8501 1.6818
H -1.7614 -0.9396 -2.9728
H 2.6754 -1.6414 -1.7205
H 3.9298 1.1557 0.2438
N -0.1405 -1.6282 2.8378
H -1.7020 3.8951 -1.1107
C -1.7906 -0.4708 -1.9878
C -0.9646 3.1233 -1.3280
H -2.1054 1.5614 -0.4108
N -0.0558 -3.3143 1.1299
C -0.0784 0.8822 -0.6554
C 1.0393 1.6327 2.5343
C -1.0933 1.9560 -0.3490
C 1.2300 0.9906 -0.1415
C 0.3380 -2.7225 2.2947
N -1.1511 -0.9704 2.2087
C -1.5735 -1.4892 1.0856
H -0.9558 2.3199 0.6663
C -1.0141 -2.6716 0.5354
H 1.1433 -3.2038 2.8285
H -2.3763 0.4433 -2.0933
C 0.6223 -1.0670 -1.9061
H -1.1106 2.7857 -2.3547
N -2.6109 -0.9913 0.3411
H 0.3873 -1.8688 -2.5924
H 4.3205 -0.3274 -0.6772
C -0.3873 -0.1852 -1.5162
H 1.2362 2.3935 3.2867
H -2.8796 -0.0387 0.5299
H -0.0279 1.4294 2.4862
C 2.2253 0.0741 -0.5175
H -3.5747 -1.5601 -1.4270
S 1.6470 2.3169 0.9710
C 1.9088 -0.9405 -1.4177
H 1.5713 0.7201 2.7851

Rotational constants (GHz): 0.291, 0.188, 0.153

**O=Cc1nnc(Br)s1, C3HBrN2OS**

9
O=Cc1nnc(Br)s1 C3HBrN2OS
N -1.1171 -0.3307 -0.3695
C -0.3687 -0.1286 1.9368
N -0.7205 -0.1997 -1.6674
O 0.5059 0.1298 2.7278
H -1.3798 -0.4373 2.2351
S 1.3318 0.4000 -0.2404
C 0.5241 0.1728 -1.7399
C -0.1641 -0.0538 0.4776
Br 1.3883 0.4474 -3.3600

Rotational constants (GHz): 4.466, 0.576, 0.510

**C#CCC(=N)OCc1ccc(OC)cc1, C12H13NO2**

28
C#CCC(=N)OCc1ccc(OC)cc1 C12H13NO2
H 2.2015 -0.1738 2.5388
H 3.6469 -2.9258 4.2495
H 0.1453 0.0089 -5.7504
H -2.8303 -0.2361 -2.5069
O -0.9109 0.0644 2.3021
C 0.2169 1.2288 -0.6562
C -0.9517 0.9938 0.0556
C 1.5868 -2.1841 3.6658
C -2.0523 0.4640 -0.6248
C -0.8013 0.4129 -2.6779
H 1.1876 -0.2684 -4.3381
H -0.2213 -2.3889 2.6149
N 1.3673 0.3174 2.2314
O -0.8270 0.0938 -3.9989
C -1.9840 0.1730 -1.9744
H -2.0253 1.6493 1.7889
H -0.2759 1.9798 1.8397
C 2.6855 -2.5708 3.9728
H 1.0796 1.6196 -0.1355
H -2.9722 0.2767 -0.0857
C 0.3591 0.3213 -4.7340
C 0.3023 0.9461 -2.0190
C 0.3422 -0.3471 2.5607
H -0.3639 -1.5666 4.1506
C 0.2775 -1.6792 3.2762
C -1.0400 1.2742 1.5241
H 0.6315 1.3780 -4.7275
H 1.2259 1.1388 -2.5419

Rotational constants (GHz): 1.184, 0.266, 0.242